Electron affinities of radicals, computed (isolated molecules, 298.15 K, from a machine-learned potential, ±0.02 eV):

{"radical": "[CH2]C(=O)OCC(=O)Cc1ccccc1", "anion": "[CH2-]C(=O)OCC(=O)Cc1ccccc1", "electron_affinity_ev": 2.310}
{"radical": "CC(=O)O[CH]C(=O)Cc1ccccc1", "anion": "CC(=O)O[CH-]C(=O)Cc1ccccc1", "electron_affinity_ev": 2.191}
{"radical": "CC(=O)OCC(=O)[CH]c1ccccc1", "anion": "CC(=O)OCC(=O)[CH-]c1ccccc1", "electron_affinity_ev": 2.336}
{"radical": "C=CN(C)[CH]C#N", "anion": "C=CN(C)[CH-]C#N", "electron_affinity_ev": 1.230}
{"radical": "COC(=O)[CH]OC(=O)C(N)N(C)C", "anion": "COC(=O)[CH-]OC(=O)C(N)N(C)C", "electron_affinity_ev": 1.983}
{"radical": "COC(=O)COC(=O)[C](N)N(C)C", "anion": "COC(=O)COC(=O)[C-](N)N(C)C", "electron_affinity_ev": 1.076}
{"radical": "COC(=O)COC(=O)C([NH])N(C)C", "anion": "COC(=O)COC(=O)C([NH-])N(C)C", "electron_affinity_ev": 1.641}
{"radical": "[CH2]C(=O)CCON=O", "anion": "[CH2-]C(=O)CCON=O", "electron_affinity_ev": 2.254}
{"radical": "CC(=O)[CH]CON=O", "anion": "CC(=O)[CH-]CON=O", "electron_affinity_ev": 2.383}